Computed heats of reaction (gas phase, 298.15 K, from a machine-learned potential, ±3 kJ/mol):

reaction	type	ΔH (kJ/mol)
CC(=O)NCCC=O + CCC(=O)OC ⇌ COC(=O)CC(CC=O)NC(C)=O + C	reverse of the exchange of groups with methane	-17.8
COC(=O)CC(CCO)NC(C)=O ⇌ COC(=O)CC(CC=O)NC(C)=O + [H][H]	reverse of the hydrogenation of the C=O bond	79.3
CC(=O)O + COC(=O)CC(N)CC=O ⇌ COC(=O)CC(CC=O)NC(C)=O + O	reverse of the hydrolysis of the C(=O)-N bond	-22.7
COC(=O)CC(CC(O)O)NC(C)=O ⇌ COC(=O)CC(CC=O)NC(C)=O + O	reverse of the hydration of the carbonyl group	32.8